## Calculated bonds broken and formed (gas phase, 298.15 K, bond dissociation enthalpies in kJ/mol, ±1.7 kJ/mol)

acetaldehyde (CC=O) + bromine (BrBr) -> O=CCBr + hydrogen bromide (Br); broken C-H in acetaldehyde (CC=O) 398.6, Br-Br in bromine (BrBr) 192.5; formed C-Br in O=CCBr 256.4, H-Br in hydrogen bromide (Br) 364.7; ΔH 591.1 - 621.1 = -30.0 kJ/mol